Geometry and vibrations of CO[C@@H]1NCNC[C@H]1CN, C6H15N3O (computed, isolated molecules, Å, at the energy minimum):

Harmonic vibrations (cm^-1): 84, 98, 130, 162, 170, 222, 261, 299, 325, 367, 388, 432, 498, 519, 551, 643, 777, 814, 861, 903, 921, 942, 996, 1014, 1064, 1072, 1105, 1117, 1127, 1150, 1165, 1179, 1188, 1202, 1242, 1256, 1288, 1336, 1347, 1366, 1386, 1394, 1399, 1408, 1421, 1467, 1480, 1484, 1494, 1496, 1502, 1504, 1525, 1673, 2946, 3007, 3015, 3017, 3024, 3048, 3062, 3088, 3101, 3120, 3150, 3482, 3505, 3510, 3587
Zero-point energy: 142.8 kcal/mol
Entropy at 298.15 K (vibrations below 60 cm^-1 counted as 60): 415.8 J/(mol K)
Rotational constants (GHz): 1.612, 1.200, 0.736

25
CO[C@@H]1NCNC[C@H]1CN C6H15N3O
C 1.0394 2.0256 -0.8316
N -0.5440 -2.6916 1.0969
C 0.6455 -0.6199 0.2134
H -2.7064 1.1406 -1.3236
H 2.5672 0.7720 -1.2857
H 1.3015 2.6804 -1.6594
H 0.8718 -1.2261 -0.6718
H -0.0449 -3.3483 0.5113
H -3.0491 0.7505 0.3767
H -0.7441 0.9179 0.7470
H 0.0304 0.7340 -2.0407
C 0.3093 -1.5452 1.3849
H 1.2400 -1.9216 1.8158
N 2.2050 1.2393 -0.4632
N -0.1514 1.2653 -1.1944
H 1.6726 0.7815 1.4851
C -2.8055 0.3308 -0.6030
H 2.7353 -0.3886 0.7254
C 1.8673 0.2467 0.5495
H -0.1687 -0.9513 2.1693
O -1.6154 -0.4387 -0.5288
C -0.4979 0.3190 -0.1447
H 0.7780 2.6504 0.0250
H -3.5963 -0.3464 -0.9107
H -1.3395 -2.3763 0.5572